# Calculated bond strengths (isolated molecules, 298.15 K, from a machine-learned potential, ±2 kJ/mol)

## CC(C)CNC(=O)CO

bond: radicals formed; bond dissociation enthalpy (kJ/mol)
N-H: CC(C)C[N]C(=O)CO + [H]; 451
O-H: CC(C)CNC(=O)C[O] + [H]; 441
C-H: [CH2]C(C)CNC(=O)CO + [H]; 426
C-N: CC(C)C[NH] + O=[C]CO; 415
C-N: [CH2]C(C)C + [NH]C(=O)CO; 409
C-H: C[C](C)CNC(=O)CO + [H]; 408
C-H: CC(C)[CH]NC(=O)CO + [H]; 396
C-O: [CH2]C(=O)NCC(C)C + [OH]; 386
C-C: [CH3] + C[CH]CNC(=O)CO; 375
C-C: CC(C)CN[C]=O + [CH2]O; 360
C-H: CC(C)CNC(=O)[CH]O + [H]; 356
C-C: C[CH]C + [CH2]NC(=O)CO; 346

## CC(C)CNC(=O)CS

N-H: CC(C)C[N]C(=O)CS + [H]; 454
C-H: [CH2]C(C)CNC(=O)CS + [H]; 426
C-N: [CH2]C(C)C + [NH]C(=O)CS; 413
C-H: C[C](C)CNC(=O)CS + [H]; 413
C-N: CC(C)C[NH] + O=[C]CS; 412
C-H: CC(C)[CH]NC(=O)CS + [H]; 393
C-H: CC(C)CNC(=O)[CH]S + [H]; 380
C-C: [CH3] + C[CH]CNC(=O)CS; 378
S-H: CC(C)CNC(=O)C[S] + [H]; 364
C-C: C[CH]C + [CH2]NC(=O)CS; 344
C-C: CC(C)CN[C]=O + [CH2]S; 343
C-S: [CH2]C(=O)NCC(C)C + [SH]; 301